## Tautomers, calculated (gas phase, 298.15 K, machine-learned potential, ±1.7 kJ/mol)

tautomer A	tautomer B	ΔH (A to B) (kJ/mol)	ΔG (A to B) (kJ/mol)
CSC1CC(=O)N(S)C1	CSC1C=C(O)N(S)C1	85	88